# Computed geometry (isolated molecules, Å, at the energy minimum)

32
C14H11N3O4
C -2.825 3.716 1.755
H -4.335 4.761 2.843
N 2.741 1.261 -2.388
H -3.649 3.380 3.707
H -4.788 3.115 2.383
C 3.473 -4.246 -1.233
C 2.538 -5.080 -1.837
H 2.779 -6.102 -2.088
N 0.916 -3.313 -1.845
H 0.529 -5.184 -2.601
H 3.787 -2.239 -0.470
C -1.368 2.101 0.852
C 0.713 1.465 -0.793
C 0.229 2.747 -0.641
O 1.464 -1.234 -1.028
O 0.029 -1.873 0.578
C 3.111 -2.942 -0.931
C 0.506 -1.006 -0.125
H 4.465 -4.604 -1.001
H -1.197 -1.005 1.412
N -0.801 3.061 0.166
C 1.821 -2.561 -1.263
C -0.952 0.736 0.791
H -3.120 4.054 0.762
H -1.988 4.332 2.082
O -2.388 2.349 1.668
O -1.614 -0.131 1.552
H 0.681 3.563 -1.186
C 1.280 -4.570 -2.124
C 0.102 0.413 -0.056
C 1.831 1.298 -1.673
C -3.970 3.741 2.733

Structure: CCOc1ncc(C#N)c(C(=O)Oc2ccccn2)c1O

18
C6H6F3NOS
H 0.333 2.776 -2.899
H 1.734 1.864 -0.327
C -0.411 -0.742 1.751
H -0.436 -0.629 2.823
H 1.970 2.114 -2.812
F -2.588 -3.378 1.246
H 1.604 3.671 -2.060
C 1.214 2.676 -2.269
C -0.006 -0.058 -0.279
S -0.619 -1.648 -0.616
C 0.868 1.992 -0.974
C -0.813 -1.856 1.089
C -1.353 -3.103 1.684
F -1.409 -3.005 3.014
F -0.600 -4.171 1.389
H 0.102 2.525 -0.413
N 0.052 0.290 0.969
O 0.357 0.685 -1.314

Structure: CCOc1ncc(C(F)(F)F)s1

41
C14H22N2O3
H -5.228 1.854 -0.638
C 0.337 -0.821 -0.180
H 0.274 -0.761 2.571
H 0.051 0.949 -3.876
H 4.787 -0.688 0.743
H 2.614 0.395 0.183
H 4.380 -0.809 3.238
H 0.676 -1.939 -2.047
O 1.040 0.050 -2.391
C 2.559 -1.299 -1.127
O -3.209 2.234 -0.448
N 1.172 -0.506 2.180
N -3.384 0.107 -1.451
C 3.598 -0.489 2.548
C 1.086 -1.074 -1.516
H -4.067 3.406 1.739
C -4.501 2.025 0.155
H 3.928 -2.153 1.206
C -0.108 0.101 -3.212
C -1.388 0.251 -2.480
H 2.064 -0.445 4.063
H 3.627 0.601 2.498
C 3.846 -1.062 1.150
H 3.219 -0.850 -1.866
C -2.797 1.229 -1.195
H -5.788 3.144 1.434
H 2.771 -2.370 -1.083
C 1.363 -1.151 0.895
H -0.188 -0.808 -3.819
H 0.096 0.241 -0.114
H -2.656 -1.514 -2.688
H -0.587 -1.391 -0.095
H 2.248 -2.004 3.248
C 2.671 -0.696 0.265
C -4.813 3.256 0.962
H -4.835 4.138 0.326
C -2.467 -0.534 -2.289
H -4.454 1.128 0.770
C 2.240 -0.913 3.095
O -1.599 1.418 -1.766
H 1.425 -2.250 1.010

Structure: CCOc1ncc(CO[C@H]2C[C@@H]3CCCN[C@H]3C2)o1